Calculated forces (±0.2 kcal/mol/Å), one bond to hydrogen stretched or pressed. Atoms in the order of the SMILES, hydrogens last

molecule          bond    relaxed length (Å)  length (Å)  force on H, away from its neighbour (kcal/mol/Å)  energy above the relaxed shape (kcal/mol)
C=C(C)/C=C/C=C/C  C4–H14  1.085               1.302       -93.3                                             12.4
NC(=O)C(Cl)Cl     N1–H8   1.002               1.203       -119.3                                            14.7